Conformers (calculated, gas phase, atoms numbered as in the SMILES, hydrogens last, from a machine-learned potential, ±0.4 kJ/mol):

CCO/C(=N/O)[C@]1([C@@H](Cl)CO)S[C@H](C(C)=O)[C@@H](O)S1

conformer	shape	relative energy (kJ/mol)
1	C1-C2-O3-C4 179°; C2-O3-C4-N5 -2°; C4-N5-O6-H25 -171°; O3-C4-C7-C8 116°; C4-C7-C8-Cl9 175°	0.00
2	C1-C2-O3-C4 175°; C2-O3-C4-N5 8°; C4-N5-O6-H25 170°; O3-C4-C7-C8 -117°; C4-C7-C8-Cl9 66°; hydrogen bond O18-H···O11 1.80 Å	1.83
3	C1-C2-O3-C4 178°; C2-O3-C4-N5 3°; C4-N5-O6-H25 171°; O3-C4-C7-C8 6°; C4-C7-C8-Cl9 70°; hydrogen bond O18-H···O11 1.78 Å	10.63
4	C1-C2-O3-C4 179°; C2-O3-C4-N5 4°; C4-N5-O6-H25 173°; O3-C4-C7-C8 14°; C4-C7-C8-Cl9 64°	23.54

C[Si](C)(C)c1nc([N+](=O)[O-])c([Si](C)(C)C)o1

conformer	shape	relative energy (kJ/mol)
1	C1-Si2-C5-N6 140°; N6-C7-N8-O9 0°; C7-C11-Si12-C13 -179°	0.00
2	C1-Si2-C5-N6 -165°; N6-C7-N8-O9 180°; C7-C11-Si12-C13 61°	0.54
3	C1-Si2-C5-N6 177°; N6-C7-N8-O9 179°; C7-C11-Si12-C13 -61°	0.75